# Heats of reaction, calculated (isolated molecules, 298.15 K, ±0.4 to 1.1 kcal/mol)

reaction: type, reaction enthalpy (kcal/mol), ΔG (kcal/mol)
COc1cccc(C(=O)OCO)c1 → COc1cccc(C(=O)OC=O)c1 + [H][H]: loss of hydrogen from the alcohol, 14.7, 5.2
COc1cccc(C(=O)OCO)c1 + ClCl → COc1cccc(C(=O)OC(O)Cl)c1 + Cl: chlorination of a saturated carbon, -29.9, -28.8
COc1cccc(C(=O)OCO)c1 + O[N+](=O)[O-] → COc1ccc([N+](=O)[O-])c(C(=O)OCO)c1 + O: nitration of the aromatic ring with nitric acid, -24.1, -22.5
COc1cccc(C(=O)OCO)c1 + ClCl → O=C(OCO)c1cccc(OCCl)c1 + Cl: chlorination of a saturated carbon, -29.6, -28.9
COc1cccc(C(=O)OCO)c1 + O[N+](=O)[O-] → COc1cc(C(=O)OCO)ccc1[N+](=O)[O-] + O: nitration of the aromatic ring with nitric acid, -23.6, -22.4
COc1cccc(C(=O)OCO)c1 + C → COc1cccc(C)c1 + O=COCO: exchange of groups with methane, 11.0, 8.0
COc1cccc(C(=O)OCO)c1 + O → COc1cccc(C(=O)O)c1 + OCO: hydrolysis of the C(=O)-O bond, 3.5, 2.1
COc1cccc(C(=O)OCO)c1 + ClCl → COc1cc(Cl)cc(C(=O)OCO)c1 + Cl: chlorination of the aromatic ring, -28.7, -28.3
C=CS(=O)(=O)CCC(=O)O + C → C=CS(C)(=O)=O + CCC(=O)O: exchange of groups with methane, 2.3, 0.1
C=CS(=O)(=O)CCC(=O)O + Br → O=C(O)CCS(=O)(=O)CCBr: addition of hydrogen bromide to the C=C bond, -18.9, -7.4
C=CS(=O)(=O)CCC(=O)O + O → CC(O)S(=O)(=O)CCC(=O)O: addition of water to the C=C bond, -15.0, -3.3
C=CS(=O)(=O)CCC(=O)O + [H][H] → CCS(=O)(=O)CCC(=O)O: hydrogenation of the C=C bond, -34.0, -25.6
C=CS(=O)(=O)CCC(=O)O + BrBr → O=C(O)CCS(=O)(=O)C(Br)CBr: addition of bromine to the C=C bond, -25.9, -13.5
C=CS(=O)(=O)CCC(=O)O + CO → C=CS(=O)(=O)CCC(=O)OC + O: esterification with methanol, -5.3, -3.3
C=CS(=O)(=O)CCC(=O)O + Br → CC(Br)S(=O)(=O)CCC(=O)O: addition of hydrogen bromide to the C=C bond, -18.8, -7.1
C=CS(=O)(=O)CCC(=O)O + ClCl → C=CS(=O)(=O)CC(Cl)C(=O)O + Cl: chlorination of a saturated carbon, -24.2, -22.9
CNC(=O)NCCl + O → CNC(=O)NCO + Cl: exchange of chlorine for hydroxyl, 0.6, 1.3
CNC(=O)NCCl + O → CN + O=C(O)NCCl: hydrolysis of the C(=O)-N bond, 4.6, 3.4
CNC(=O)NCCl + ClCl → CNC(=O)NC(Cl)Cl + Cl: chlorination of a saturated carbon, -25.8, -25.8
CNC(=O)NCCl + O → CNC(=O)O + NCCl: hydrolysis of the C(=O)-N bond, -0.2, -2.1
CNC(=O)NCCl + ClCl → O=C(NCCl)NCCl + Cl: chlorination of a saturated carbon, -30.2, -29.1
CC(Cl)N(C)C → C=CN(C)C + Cl: loss of hydrogen chloride, 17.4, 6.8
CC(Cl)N(C)C + ClCl → CN(C)C(C)(Cl)Cl + Cl: chlorination of a saturated carbon, -25.9, -24.9
CC(Cl)N(C)C + O → CC(O)N(C)C + Cl: exchange of chlorine for hydroxyl, 6.5, 7.3
CC(Cl)N(C)C + C → CC + CN(C)CCl: exchange of groups with methane, 5.5, 4.5
CC(Cl)N(C)C + ClCl → CC(Cl)N(C)CCl + Cl: chlorination of a saturated carbon, -29.8, -29.3
COC(=O)C(Nc1ccc([N+](=O)[O-])cc1)C(=O)O + 3 [H][H] → COC(=O)C(Nc1ccc(N)cc1)C(=O)O + 2 O: reduction of the nitro group with hydrogen, -106.8, -103.6
COC(=O)C(Nc1ccc([N+](=O)[O-])cc1)C(=O)O + CO → COC(=O)C(Nc1ccc([N+](=O)[O-])cc1)C(=O)OC + O: esterification with methanol, -5.7, -4.5
COC(=O)C(Nc1ccc([N+](=O)[O-])cc1)C(=O)O + CN → CNC(=O)C(Nc1ccc([N+](=O)[O-])cc1)C(=O)OC + O: condensation of the acid with methylamine, -11.8, -10.8
COC(=O)C(Nc1ccc([N+](=O)[O-])cc1)C(=O)O + O → CO + O=C(O)C(Nc1ccc([N+](=O)[O-])cc1)C(=O)O: hydrolysis of the C(=O)-O bond, 4.7, 4.5
COC(=O)C(Nc1ccc([N+](=O)[O-])cc1)C(=O)O + C → CC(Nc1ccc([N+](=O)[O-])cc1)C(=O)O + COC=O: exchange of groups with methane, 4.4, 2.2
COC(=O)C(Nc1ccc([N+](=O)[O-])cc1)C(=O)O + C → CC(=O)O + COC(=O)CNc1ccc([N+](=O)[O-])cc1: exchange of groups with methane, -1.2, -4.3
COC(=O)C(Nc1ccc([N+](=O)[O-])cc1)C(=O)O + ClCl → O=C(O)C(Nc1ccc([N+](=O)[O-])cc1)C(=O)OCCl + Cl: chlorination of a saturated carbon, -26.8, -25.8
COC(=O)C(Nc1ccc([N+](=O)[O-])cc1)C(=O)O + O[N+](=O)[O-] → COC(=O)C(Nc1ccc([N+](=O)[O-])cc1[N+](=O)[O-])C(=O)O + O: nitration of the aromatic ring with nitric acid, -28.2, -26.4
NCOCCc1ccccc1 + C → CCc1ccccc1 + COCN: exchange of groups with methane, 5.7, 3.7
NCOCCc1ccccc1 + ClCl → NCOCCc1ccc(Cl)cc1 + Cl: chlorination of the aromatic ring, -29.5, -28.6
NCOCCc1ccccc1 + C → CCOCN + Cc1ccccc1: exchange of groups with methane, 2.7, 0.1
NCOCCc1ccccc1 + O[N+](=O)[O-] → NCOCCc1ccc([N+](=O)[O-])cc1 + O: nitration of the aromatic ring with nitric acid, -31.2, -29.4
NCOCCc1ccccc1 + ClCl → NCOCCc1ccccc1Cl + Cl: chlorination of the aromatic ring, -29.9, -28.4
NCOCCc1ccccc1 + O[N+](=O)[O-] → NCOCCc1cccc([N+](=O)[O-])c1 + O: nitration of the aromatic ring with nitric acid, -31.2, -29.1
NCOCCc1ccccc1 + ClCl → NCOCC(Cl)c1ccccc1 + Cl: chlorination of a saturated carbon, -29.0, -28.1
NCOCCc1ccccc1 + ClCl → NC(Cl)OCCc1ccccc1 + Cl: chlorination of a saturated carbon, -35.0, -34.1